## Conformers of COC[C@](O)(C#N)Cc1ccc(Cl)cc1 (computed, gas phase, atoms numbered as in the SMILES, hydrogens last, from a machine-learned potential, ±0.4 kJ/mol)

conformer,shape,ΔE (kJ/mol)
1,C1-O2-C3-C4 179°; O2-C3-C4-O5 53°; C3-C4-O5-H21 -46°; C3-C4-C8-C9 56°; C4-C8-C9-C10 -97°; hydrogen bond O5-H···O2 2.17 Å,0.00
2,C1-O2-C3-C4 178°; O2-C3-C4-O5 -60°; C3-C4-O5-H21 45°; C3-C4-C8-C9 54°; C4-C8-C9-C10 -96°; hydrogen bond O5-H···O2 2.24 Å,1.38
3,C1-O2-C3-C4 180°; O2-C3-C4-O5 53°; C3-C4-O5-H21 -47°; C3-C4-C8-C9 178°; C4-C8-C9-C10 -95°; hydrogen bond O5-H···O2 2.19 Å,2.67
4,C1-O2-C3-C4 103°; O2-C3-C4-O5 48°; C3-C4-O5-H21 -41°; C3-C4-C8-C9 56°; C4-C8-C9-C10 -99°; hydrogen bond O5-H···O2 2.15 Å,2.92